Enthalpies of isomers of C8H10O2 (computed, gas phase, 298.15 K, ±0.2 kcal/mol):

isomer: ΔH relative to the lowest isomer listed (kcal/mol)
CC[C@H]1O[C@H]1c1ccco1: 0.5
CC[C@H]1O[C@@H]1c1ccco1: 0.0